Enthalpies of homolysis, computed (isolated molecules, 298.15 K, from a machine-learned potential, ±2 kJ/mol)

CSC(NC(=O)c1ccccc1)[N+](=O)[O-]:

{"bond": "C-S", "radicals_formed": "[CH3] + O=C(NC([S])[N+](=O)[O-])c1ccccc1", "enthalpy_of_homolysis_kj_per_mol": 322}
{"bond": "C-S", "radicals_formed": "C[S] + O=C(N[CH][N+](=O)[O-])c1ccccc1", "enthalpy_of_homolysis_kj_per_mol": 245}
{"bond": "C-N", "radicals_formed": "CS[CH][N+](=O)[O-] + [NH]C(=O)c1ccccc1", "enthalpy_of_homolysis_kj_per_mol": 350}
{"bond": "C-N", "radicals_formed": "CSC([NH])[N+](=O)[O-] + O=[C]c1ccccc1", "enthalpy_of_homolysis_kj_per_mol": 395}
{"bond": "C-C", "radicals_formed": "CSC(N[C]=O)[N+](=O)[O-] + [c]1ccccc1", "enthalpy_of_homolysis_kj_per_mol": 435}
{"bond": "C-H", "radicals_formed": "[CH2]SC(NC(=O)c1ccccc1)[N+](=O)[O-] + [H]", "enthalpy_of_homolysis_kj_per_mol": 403}
{"bond": "C-H", "radicals_formed": "CS[C](NC(=O)c1ccccc1)[N+](=O)[O-] + [H]", "enthalpy_of_homolysis_kj_per_mol": 382}
{"bond": "N-H", "radicals_formed": "CSC([N]C(=O)c1ccccc1)[N+](=O)[O-] + [H]", "enthalpy_of_homolysis_kj_per_mol": 450}
{"bond": "C-H", "radicals_formed": "CSC(NC(=O)c1[c]cccc1)[N+](=O)[O-] + [H]", "enthalpy_of_homolysis_kj_per_mol": 468}
{"bond": "C-H", "radicals_formed": "CSC(NC(=O)c1c[c]ccc1)[N+](=O)[O-] + [H]", "enthalpy_of_homolysis_kj_per_mol": 473}
{"bond": "C-H", "radicals_formed": "CSC(NC(=O)c1cc[c]cc1)[N+](=O)[O-] + [H]", "enthalpy_of_homolysis_kj_per_mol": 473}
{"bond": "C-N", "radicals_formed": "CS[CH]NC(=O)c1ccccc1 + O=[N+][O-]", "enthalpy_of_homolysis_kj_per_mol": 210}

COc1ccc(C2C=C(c3ccco3)C2)cc1:

{"bond": "C-O", "radicals_formed": "[CH3] + [O]c1ccc(C2C=C(c3ccco3)C2)cc1", "enthalpy_of_homolysis_kj_per_mol": 265}
{"bond": "C-O", "radicals_formed": "C[O] + [c]1ccc(C2C=C(c3ccco3)C2)cc1", "enthalpy_of_homolysis_kj_per_mol": 425}
{"bond": "C-C", "radicals_formed": "COc1cc[c]cc1 + [CH]1C=C(c2ccco2)C1", "enthalpy_of_homolysis_kj_per_mol": 376}
{"bond": "C-C", "radicals_formed": "COc1ccc(C2C=[C]C2)cc1 + [c]1ccco1", "enthalpy_of_homolysis_kj_per_mol": 542}
{"bond": "C-H", "radicals_formed": "[CH2]Oc1ccc(C2C=C(c3ccco3)C2)cc1 + [H]", "enthalpy_of_homolysis_kj_per_mol": 408}
{"bond": "C-H", "radicals_formed": "COc1[c]cc(C2C=C(c3ccco3)C2)cc1 + [H]", "enthalpy_of_homolysis_kj_per_mol": 470}
{"bond": "C-H", "radicals_formed": "COc1c[c]c(C2C=C(c3ccco3)C2)cc1 + [H]", "enthalpy_of_homolysis_kj_per_mol": 470}
{"bond": "C-H", "radicals_formed": "COc1ccc([C]2C=C(c3ccco3)C2)cc1 + [H]", "enthalpy_of_homolysis_kj_per_mol": 320}
{"bond": "C-H", "radicals_formed": "COc1ccc(C2[C]=C(c3ccco3)C2)cc1 + [H]", "enthalpy_of_homolysis_kj_per_mol": 472}
{"bond": "C-H", "radicals_formed": "COc1ccc(C2C=C(c3[c]cco3)C2)cc1 + [H]", "enthalpy_of_homolysis_kj_per_mol": 503}
{"bond": "C-H", "radicals_formed": "COc1ccc(C2C=C(c3c[c]co3)C2)cc1 + [H]", "enthalpy_of_homolysis_kj_per_mol": 502}
{"bond": "C-H", "radicals_formed": "COc1ccc(C2C=C(c3cc[c]o3)C2)cc1 + [H]", "enthalpy_of_homolysis_kj_per_mol": 501}
{"bond": "C-H", "radicals_formed": "COc1ccc(C2[CH]C(c3ccco3)=C2)cc1 + [H]", "enthalpy_of_homolysis_kj_per_mol": 387}

NCCNC(=O)c1cccc(-c2ccccc2)c1:

{"bond": "C-N", "radicals_formed": "[NH2] + [CH2]CNC(=O)c1cccc(-c2ccccc2)c1", "enthalpy_of_homolysis_kj_per_mol": 369}
{"bond": "C-C", "radicals_formed": "[CH2]N + [CH2]NC(=O)c1cccc(-c2ccccc2)c1", "enthalpy_of_homolysis_kj_per_mol": 325}
{"bond": "C-N", "radicals_formed": "[CH2]CN + [NH]C(=O)c1cccc(-c2ccccc2)c1", "enthalpy_of_homolysis_kj_per_mol": 405}
{"bond": "C-N", "radicals_formed": "[NH]CCN + O=[C]c1cccc(-c2ccccc2)c1", "enthalpy_of_homolysis_kj_per_mol": 407}
{"bond": "C-C", "radicals_formed": "NCCN[C]=O + [c]1cccc(-c2ccccc2)c1", "enthalpy_of_homolysis_kj_per_mol": 424}
{"bond": "C-C", "radicals_formed": "NCCNC(=O)c1c[c]ccc1 + [c]1ccccc1", "enthalpy_of_homolysis_kj_per_mol": 494}
{"bond": "N-H", "radicals_formed": "[NH]CCNC(=O)c1cccc(-c2ccccc2)c1 + [H]", "enthalpy_of_homolysis_kj_per_mol": 420}
{"bond": "C-H", "radicals_formed": "N[CH]CNC(=O)c1cccc(-c2ccccc2)c1 + [H]", "enthalpy_of_homolysis_kj_per_mol": 392}
{"bond": "C-H", "radicals_formed": "NC[CH]NC(=O)c1cccc(-c2ccccc2)c1 + [H]", "enthalpy_of_homolysis_kj_per_mol": 384}
{"bond": "N-H", "radicals_formed": "NCC[N]C(=O)c1cccc(-c2ccccc2)c1 + [H]", "enthalpy_of_homolysis_kj_per_mol": 447}
{"bond": "C-H", "radicals_formed": "NCCNC(=O)c1[c]ccc(-c2ccccc2)c1 + [H]", "enthalpy_of_homolysis_kj_per_mol": 466}
{"bond": "C-H", "radicals_formed": "NCCNC(=O)c1c[c]cc(-c2ccccc2)c1 + [H]", "enthalpy_of_homolysis_kj_per_mol": 471}
{"bond": "C-H", "radicals_formed": "NCCNC(=O)c1cc[c]c(-c2ccccc2)c1 + [H]", "enthalpy_of_homolysis_kj_per_mol": 471}
{"bond": "C-H", "radicals_formed": "NCCNC(=O)c1cccc(-c2[c]cccc2)c1 + [H]", "enthalpy_of_homolysis_kj_per_mol": 472}
{"bond": "C-H", "radicals_formed": "NCCNC(=O)c1cccc(-c2c[c]ccc2)c1 + [H]", "enthalpy_of_homolysis_kj_per_mol": 471}
{"bond": "C-H", "radicals_formed": "NCCNC(=O)c1cccc(-c2cc[c]cc2)c1 + [H]", "enthalpy_of_homolysis_kj_per_mol": 472}
{"bond": "C-H", "radicals_formed": "NCCNC(=O)c1[c]c(-c2ccccc2)ccc1 + [H]", "enthalpy_of_homolysis_kj_per_mol": 464}

CCP(C)Nc1nnns1:

{"bond": "C-C", "radicals_formed": "[CH3] + [CH2]P(C)Nc1nnns1", "enthalpy_of_homolysis_kj_per_mol": 358}
{"bond": "C-P", "radicals_formed": "[CH2]C + C[P]Nc1nnns1", "enthalpy_of_homolysis_kj_per_mol": 298}
{"bond": "C-P", "radicals_formed": "CC[P]Nc1nnns1 + [CH3]", "enthalpy_of_homolysis_kj_per_mol": 307}
{"bond": "N-P", "radicals_formed": "CC[P]C + [NH]c1nnns1", "enthalpy_of_homolysis_kj_per_mol": 323}
{"bond": "C-N", "radicals_formed": "CCP(C)[NH] + [c]1nnns1", "enthalpy_of_homolysis_kj_per_mol": 421}
{"bond": "C-H", "radicals_formed": "[CH2]CP(C)Nc1nnns1 + [H]", "enthalpy_of_homolysis_kj_per_mol": 421}
{"bond": "C-H", "radicals_formed": "C[CH]P(C)Nc1nnns1 + [H]", "enthalpy_of_homolysis_kj_per_mol": 400}
{"bond": "C-H", "radicals_formed": "[CH2]P(CC)Nc1nnns1 + [H]", "enthalpy_of_homolysis_kj_per_mol": 411}
{"bond": "N-H", "radicals_formed": "CCP(C)[N]c1nnns1 + [H]", "enthalpy_of_homolysis_kj_per_mol": 366}

N#CN1CC(Cl)CC1=O:

{"bond": "C-N", "radicals_formed": "[C]#N + O=C1CC(Cl)C[N]1", "enthalpy_of_homolysis_kj_per_mol": 483}
{"bond": "C-Cl", "radicals_formed": "N#CN1C[CH]CC1=O + [Cl]", "enthalpy_of_homolysis_kj_per_mol": 339}
{"bond": "C-H", "radicals_formed": "N#CN1[CH]C(Cl)CC1=O + [H]", "enthalpy_of_homolysis_kj_per_mol": 393}
{"bond": "C-H", "radicals_formed": "N#CN1C[C](Cl)CC1=O + [H]", "enthalpy_of_homolysis_kj_per_mol": 403}
{"bond": "C-H", "radicals_formed": "N#CN1CC(Cl)[CH]C1=O + [H]", "enthalpy_of_homolysis_kj_per_mol": 401}

CC(=O)CCCC(Br)B(O)O:

{"bond": "C-C", "radicals_formed": "[CH3] + O=[C]CCCC(Br)B(O)O", "enthalpy_of_homolysis_kj_per_mol": 352}
{"bond": "C-C", "radicals_formed": "C[C]=O + [CH2]CCC(Br)B(O)O", "enthalpy_of_homolysis_kj_per_mol": 349}
{"bond": "C-C", "radicals_formed": "[CH2]C(C)=O + [CH2]CC(Br)B(O)O", "enthalpy_of_homolysis_kj_per_mol": 352}
{"bond": "C-C", "radicals_formed": "[CH2]CC(C)=O + [CH2]C(Br)B(O)O", "enthalpy_of_homolysis_kj_per_mol": 364}
{"bond": "C-C", "radicals_formed": "[CH2]CCC(C)=O + OB(O)[CH]Br", "enthalpy_of_homolysis_kj_per_mol": 344}
{"bond": "C-Br", "radicals_formed": "CC(=O)CCC[CH]B(O)O + [Br]", "enthalpy_of_homolysis_kj_per_mol": 264}
{"bond": "C-B", "radicals_formed": "CC(=O)CCC[CH]Br + O[B]O", "enthalpy_of_homolysis_kj_per_mol": 423}
{"bond": "B-O", "radicals_formed": "CC(=O)CCCC(Br)[B]O + [OH]", "enthalpy_of_homolysis_kj_per_mol": 622}
{"bond": "C-H", "radicals_formed": "[CH2]C(=O)CCCC(Br)B(O)O + [H]", "enthalpy_of_homolysis_kj_per_mol": 402}
{"bond": "C-H", "radicals_formed": "CC(=O)[CH]CCC(Br)B(O)O + [H]", "enthalpy_of_homolysis_kj_per_mol": 387}
{"bond": "C-H", "radicals_formed": "CC(=O)C[CH]CC(Br)B(O)O + [H]", "enthalpy_of_homolysis_kj_per_mol": 411}
{"bond": "C-H", "radicals_formed": "CC(=O)CC[CH]C(Br)B(O)O + [H]", "enthalpy_of_homolysis_kj_per_mol": 396}
{"bond": "C-H", "radicals_formed": "CC(=O)CCC[C](Br)B(O)O + [H]", "enthalpy_of_homolysis_kj_per_mol": 375}
{"bond": "O-H", "radicals_formed": "CC(=O)CCCC(Br)B([O])O + [H]", "enthalpy_of_homolysis_kj_per_mol": 483}

CC(C)(C)N1CC1c1ccccc1:

{"bond": "C-C", "radicals_formed": "[CH3] + C[C](C)N1CC1c1ccccc1", "enthalpy_of_homolysis_kj_per_mol": 345}
{"bond": "C-N", "radicals_formed": "C[C](C)C + c1ccc(C2C[N]2)cc1", "enthalpy_of_homolysis_kj_per_mol": 329}
{"bond": "C-C", "radicals_formed": "CC(C)(C)N1[CH]C1 + [c]1ccccc1", "enthalpy_of_homolysis_kj_per_mol": 457}
{"bond": "C-H", "radicals_formed": "[CH2]C(C)(C)N1CC1c1ccccc1 + [H]", "enthalpy_of_homolysis_kj_per_mol": 424}
{"bond": "C-H", "radicals_formed": "CC(C)(C)N1[CH]C1c1ccccc1 + [H]", "enthalpy_of_homolysis_kj_per_mol": 432}
{"bond": "C-H", "radicals_formed": "CC(C)(C)N1C[C]1c1ccccc1 + [H]", "enthalpy_of_homolysis_kj_per_mol": 400}
{"bond": "C-H", "radicals_formed": "CC(C)(C)N1CC1c1[c]cccc1 + [H]", "enthalpy_of_homolysis_kj_per_mol": 471}
{"bond": "C-H", "radicals_formed": "CC(C)(C)N1CC1c1c[c]ccc1 + [H]", "enthalpy_of_homolysis_kj_per_mol": 470}
{"bond": "C-H", "radicals_formed": "CC(C)(C)N1CC1c1cc[c]cc1 + [H]", "enthalpy_of_homolysis_kj_per_mol": 472}

Oc1ccoc1:

{"bond": "C-O", "radicals_formed": "[OH] + [c]1ccoc1", "enthalpy_of_homolysis_kj_per_mol": 473}
{"bond": "O-H", "radicals_formed": "[O]c1ccoc1 + [H]", "enthalpy_of_homolysis_kj_per_mol": 339}
{"bond": "C-H", "radicals_formed": "Oc1[c]coc1 + [H]", "enthalpy_of_homolysis_kj_per_mol": 504}
{"bond": "C-H", "radicals_formed": "Oc1c[c]oc1 + [H]", "enthalpy_of_homolysis_kj_per_mol": 500}
{"bond": "C-H", "radicals_formed": "Oc1[c]occ1 + [H]", "enthalpy_of_homolysis_kj_per_mol": 506}